## Acidities, computed (isolated molecules, 298.15 K, ±2 kJ/mol)

### Cc1ccc(CCCC=O)cc1

| ion formed | atom | deprotonation enthalpy (kJ/mol) |
| --- | --- | --- |
| Cc1ccc(CC[CH-]C=O)cc1 | C | 1508.8 |

### NCC1CCCC1Cl

| ion formed | atom | deprotonation enthalpy (kJ/mol) |
| --- | --- | --- |
| [NH-]CC1CCCC1Cl | N | 1623.3 |